Computed reaction enthalpies from bond strengths (isolated molecules, 298.15 K, bond dissociation enthalpies in kcal/mol, ±0.6 kcal/mol):

C=Cc1ccc2cc(C=C)oc2c1 + methane, C → C=Cc1cc2ccc(C)cc2o1 + ethylene, C=C
Broken: C-C in C=Cc1ccc2cc(C=C)oc2c1 116.3, C-H in methane, C 104.7
Formed: C-C in C=Cc1cc2ccc(C)cc2o1 103.3, C-H in ethylene, C=C 110.5
ΔH = 221.0 - 213.8 = 7.2 kcal/mol